Isomers (computed, isolated molecules, 298.15 K, ±1.3 kJ/mol)

C14H9N3OS2:

| isomer | ΔH relative to the lowest isomer listed (kJ/mol) |
| --- | --- |
| C#CN(C#C)C(=O)[C@H]1S[C@H]1Nc1scc2cccnc12 | 0.0 |
| C#CN(C#C)C(=O)[C@H]1S[C@@H]1Nc1scc2cccnc12 | 1.6 |

C8H12O:

| isomer | ΔH relative to the lowest isomer listed (kJ/mol) |
| --- | --- |
| C#C[C@H](C)CCC(C)=O | 0.0 |
| OC/C=C/C=C/C1CC1 | 48.7 |

C9H12O2Si:

| isomer | ΔH relative to the lowest isomer listed (kJ/mol) |
| --- | --- |
| [SiH3]/C=C/OCOc1ccccc1 | 0.0 |
| [SiH3]/C=C\OCOc1ccccc1 | 2.9 |